Enthalpies of isomers (computed, gas phase, 298.15 K)

**C10H17NO (±2 kJ/mol)**

{"isomer": "CC(=O)N[C@@H]1C[C@H]2CCC[C@@H]1C2", "relative_enthalpy_kj_per_mol": 0.0}
{"isomer": "CC(=O)N[C@@H]1CCC=C1C(C)C", "relative_enthalpy_kj_per_mol": 50.3}
{"isomer": "NC(=O)[C@H]1CC[C@H](C2CC2)CC1", "relative_enthalpy_kj_per_mol": 66.8}
{"isomer": "C=CC[C@@H]1CC[C@H](NC(C)=O)C1", "relative_enthalpy_kj_per_mol": 76.1}
{"isomer": "CC(=O)[C@@H]1CCC[C@@H]2CNC[C@H]21", "relative_enthalpy_kj_per_mol": 80.0}
{"isomer": "Cc1cc(CN)oc1C(C)(C)C", "relative_enthalpy_kj_per_mol": 110.1}
{"isomer": "CC[C@@H]1CCN(C2CC2)C(=O)C1", "relative_enthalpy_kj_per_mol": 117.1}
{"isomer": "CC(=O)C1CCN(C2CC2)CC1", "relative_enthalpy_kj_per_mol": 174.1}
{"isomer": "O=C(CC1CC1)NCC1CCC1", "relative_enthalpy_kj_per_mol": 193.6}
{"isomer": "C=CC[C@@]1(N)CC[C@@H](C=C)OC1", "relative_enthalpy_kj_per_mol": 209.0}
{"isomer": "C=C(C)/C=C/OCC(=C)N(C)C", "relative_enthalpy_kj_per_mol": 298.5}
{"isomer": "CN(/C=C/C1CCC1)C[C@@H]1CO1", "relative_enthalpy_kj_per_mol": 362.6}

**C8H15FO2S (±2 kJ/mol)**

{"isomer": "C[C@@H]1C[C@@H](F)C[C@H](S(C)(=O)=O)C1", "relative_enthalpy_kj_per_mol": 0.0}
{"isomer": "CS(=O)(=O)[C@H]1CC[C@H](CF)CC1", "relative_enthalpy_kj_per_mol": 21.5}
{"isomer": "CO[C@@H](CO)[C@H]1SCC[C@@]1(C)F", "relative_enthalpy_kj_per_mol": 62.0}
{"isomer": "COC1(OC)CCCSC[C@@H]1F", "relative_enthalpy_kj_per_mol": 112.3}

**C11H21NO (±2 kJ/mol)**

{"isomer": "CC(C)(C)[C@@H]1CCCC[C@H]1C(N)=O", "relative_enthalpy_kj_per_mol": 0.0}
{"isomer": "CC(=O)N[C@@H]1CCCC[C@H]1C(C)C", "relative_enthalpy_kj_per_mol": 1.0}
{"isomer": "CC(=O)N[C@@H]1CCC[C@H]1C(C)(C)C", "relative_enthalpy_kj_per_mol": 16.5}
{"isomer": "CC(C)(C)C[C@@](O)(C#N)C(C)(C)C", "relative_enthalpy_kj_per_mol": 95.9}
{"isomer": "NC[C@@H]1C[C@H](C2CC2)CC[C@H]1CO", "relative_enthalpy_kj_per_mol": 160.3}
{"isomer": "CC(=O)CCN(C)/C=C/C(C)(C)C", "relative_enthalpy_kj_per_mol": 160.7}
{"isomer": "CN(C)C/C=C/C(=O)CC(C)(C)C", "relative_enthalpy_kj_per_mol": 180.9}
{"isomer": "C=C[C@@H](OC/C=C/CN)C(C)(C)C", "relative_enthalpy_kj_per_mol": 245.9}
{"isomer": "C=C[C@@H](N/C=C\\COC)C(C)(C)C", "relative_enthalpy_kj_per_mol": 256.5}
{"isomer": "C=C[C@@H](O/C=C/C(C)(C)C)N(C)C", "relative_enthalpy_kj_per_mol": 263.9}
{"isomer": "C=C(CO/C=C/C(C)(C)C)N(C)C", "relative_enthalpy_kj_per_mol": 265.2}
{"isomer": "C=C[C@@H](CCO)C[C@@H](C=C)N(C)C", "relative_enthalpy_kj_per_mol": 278.3}

**C7H11NO3 (±2 kJ/mol)**

{"isomer": "CC(C)C(=O)CC(=O)C(N)=O", "relative_enthalpy_kj_per_mol": 0.0}
{"isomer": "C=CCC(=N)OCOC(C)=O", "relative_enthalpy_kj_per_mol": 102.3}
{"isomer": "O=C(CCO)O/N=C/C1CC1", "relative_enthalpy_kj_per_mol": 276.9}

**C16H21N (±1.1 kJ/mol)**

{"isomer": "C(=N/c1ccccc1)/[C@@H]1CC[C@H]2CCC[C@@H]2C1", "relative_enthalpy_kj_per_mol": 0.0}
{"isomer": "C(=N/c1ccccc1)/[C@@H]1CC[C@H]2CCC[C@H]2C1", "relative_enthalpy_kj_per_mol": 2.1}
{"isomer": "C(=N/c1ccccc1)/[C@@H]1CC[C@@H]2CCC[C@@H]2C1", "relative_enthalpy_kj_per_mol": 2.9}
{"isomer": "C(=N/c1ccccc1)/[C@@H]1CC[C@@H]2CCC[C@H]2C1", "relative_enthalpy_kj_per_mol": 8.9}

**C6H6BrF3O (±0.9 kJ/mol)**

{"isomer": "C=CO[C@@H](Br)/C=C/C(F)(F)F", "relative_enthalpy_kj_per_mol": 0.0}
{"isomer": "C=CO[C@@H](Br)/C=C\\C(F)(F)F", "relative_enthalpy_kj_per_mol": 12.8}

**C8H7FS (±1.9 kJ/mol)**

{"isomer": "Fc1ccc(/C=C/S)cc1", "relative_enthalpy_kj_per_mol": 0.0}
{"isomer": "F[C@@H]1C=C(c2cccs2)C1", "relative_enthalpy_kj_per_mol": 93.7}
{"isomer": "FCC=C=Cc1cccs1", "relative_enthalpy_kj_per_mol": 131.7}

**C4H8Si (±1 kJ/mol)**

{"isomer": "C=C/C=C/[SiH3]", "relative_enthalpy_kj_per_mol": 0.0}
{"isomer": "C#CC[SiH2]C", "relative_enthalpy_kj_per_mol": 16.6}
{"isomer": "CC=C=C[SiH3]", "relative_enthalpy_kj_per_mol": 44.0}
{"isomer": "CC#CC[SiH3]", "relative_enthalpy_kj_per_mol": 44.3}
{"isomer": "[SiH3]C1=CCC1", "relative_enthalpy_kj_per_mol": 47.0}
{"isomer": "[SiH3][C@@H]1C=CC1", "relative_enthalpy_kj_per_mol": 54.8}
{"isomer": "C=C=CC[SiH3]", "relative_enthalpy_kj_per_mol": 59.9}
{"isomer": "C#CCC[SiH3]", "relative_enthalpy_kj_per_mol": 68.6}